Calculated conformers (gas phase, atoms numbered as in the SMILES, hydrogens last, machine-learned potential, ±0.004 eV)

NCOC(=O)OCC(F)(F)F:

conformer: shape, energy above the lowest (eV)
1: H12-N1-C2-O3 62°; N1-C2-O3-C4 178°; C2-O3-C4-O5 0°; O3-C4-O6-C7 -178°; C4-O6-C7-C8 102°, 0.000
2: H12-N1-C2-O3 -61°; N1-C2-O3-C4 179°; C2-O3-C4-O5 0°; O3-C4-O6-C7 -180°; C4-O6-C7-C8 -180°, 0.004
3: H12-N1-C2-O3 -62°; N1-C2-O3-C4 178°; C2-O3-C4-O5 -178°; O3-C4-O6-C7 -176°; C4-O6-C7-C8 105°, 0.126
4: H12-N1-C2-O3 62°; N1-C2-O3-C4 174°; C2-O3-C4-O5 2°; O3-C4-O6-C7 6°; C4-O6-C7-C8 93°, 0.156
5: H12-N1-C2-O3 62°; N1-C2-O3-C4 -180°; C2-O3-C4-O5 0°; O3-C4-O6-C7 0°; C4-O6-C7-C8 -180°, 0.161

NCOC(=O)OCC(N)=O:

1: H11-N1-C2-O3 62°; N1-C2-O3-C4 177°; C2-O3-C4-O5 0°; O3-C4-O6-C7 180°; C4-O6-C7-C8 177°, 0.000
2: H11-N1-C2-O3 -62°; N1-C2-O3-C4 -179°; C2-O3-C4-O5 -1°; O3-C4-O6-C7 175°; C4-O6-C7-C8 87°; hydrogen bond N9-H···O5 2.06 Å, 0.031
3: H11-N1-C2-O3 61°; N1-C2-O3-C4 178°; C2-O3-C4-O5 2°; O3-C4-O6-C7 176°; C4-O6-C7-C8 -66°, 0.088
4: H11-N1-C2-O3 62°; N1-C2-O3-C4 178°; C2-O3-C4-O5 0°; O3-C4-O6-C7 -1°; C4-O6-C7-C8 179°, 0.106
5: H11-N1-C2-O3 63°; N1-C2-O3-C4 174°; C2-O3-C4-O5 3°; O3-C4-O6-C7 7°; C4-O6-C7-C8 74°, 0.111

NCOC(=O)OCCF:

1: H10-N1-C2-O3 -61°; N1-C2-O3-C4 179°; C2-O3-C4-O5 1°; O3-C4-O6-C7 180°; C4-O6-C7-C8 -79°, 0.000
2: H10-N1-C2-O3 -61°; N1-C2-O3-C4 -180°; C2-O3-C4-O5 0°; O3-C4-O6-C7 -180°; C4-O6-C7-C8 177°, 0.013
3: H10-N1-C2-O3 -62°; N1-C2-O3-C4 180°; C2-O3-C4-O5 0°; O3-C4-O6-C7 179°; C4-O6-C7-C8 82°, 0.040
4: H10-N1-C2-O3 58°; N1-C2-O3-C4 71°; C2-O3-C4-O5 -177°; O3-C4-O6-C7 -177°; C4-O6-C7-C8 175°, 0.069
5: H10-N1-C2-O3 61°; N1-C2-O3-C4 -180°; C2-O3-C4-O5 179°; O3-C4-O6-C7 179°; C4-O6-C7-C8 -179°, 0.126

NCOC(=O)OCOC(F)(F)F:

1: H13-N1-C2-O3 60°; N1-C2-O3-C4 71°; C2-O3-C4-O5 0°; O3-C4-O6-C7 -176°; C4-O6-C7-O8 81°, 0.000
2: H13-N1-C2-O3 -62°; N1-C2-O3-C4 179°; C2-O3-C4-O5 0°; O3-C4-O6-C7 -176°; C4-O6-C7-O8 82°, 0.062
3: H13-N1-C2-O3 62°; N1-C2-O3-C4 -177°; C2-O3-C4-O5 0°; O3-C4-O6-C7 -174°; C4-O6-C7-O8 83°, 0.120
4: H13-N1-C2-O3 62°; N1-C2-O3-C4 179°; C2-O3-C4-O5 0°; O3-C4-O6-C7 179°; C4-O6-C7-O8 -177°, 0.133
5: H13-N1-C2-O3 63°; N1-C2-O3-C4 176°; C2-O3-C4-O5 3°; O3-C4-O6-C7 6°; C4-O6-C7-O8 73°, 0.197

Nc1ccc(COC(=O)OCCCl)cc1:

1: H16-N1-C2-C3 25°; C4-C5-C6-O7 -101°; C5-C6-O7-C8 80°; C6-O7-C8-O9 6°; O7-C8-O10-C11 -180°, 0.000
2: H16-N1-C2-C3 26°; C4-C5-C6-O7 81°; C5-C6-O7-C8 83°; C6-O7-C8-O9 5°; O7-C8-O10-C11 179°, 0.010
3: H16-N1-C2-C3 -157°; C4-C5-C6-O7 76°; C5-C6-O7-C8 80°; C6-O7-C8-O9 6°; O7-C8-O10-C11 180°, 0.017
4: H16-N1-C2-C3 25°; C4-C5-C6-O7 78°; C5-C6-O7-C8 80°; C6-O7-C8-O9 6°; O7-C8-O10-C11 180°, 0.022

Nc1ccc(COC(=O)OCCO)cc1:

1: H16-N1-C2-C3 -157°; C4-C5-C6-O7 -97°; C5-C6-O7-C8 83°; C6-O7-C8-O9 5°; O7-C8-O10-C11 -178°, 0.000
2: H16-N1-C2-C3 26°; C4-C5-C6-O7 81°; C5-C6-O7-C8 83°; C6-O7-C8-O9 5°; O7-C8-O10-C11 -177°, 0.017
3: H16-N1-C2-C3 -26°; C4-C5-C6-O7 -90°; C5-C6-O7-C8 178°; C6-O7-C8-O9 1°; O7-C8-O10-C11 -176°; hydrogen bond O13-H···O9 1.91 Å, 0.036
4: H16-N1-C2-C3 -156°; C4-C5-C6-O7 136°; C5-C6-O7-C8 -67°; C6-O7-C8-O9 174°; O7-C8-O10-C11 175°, 0.067
5: H16-N1-C2-C3 26°; C4-C5-C6-O7 81°; C5-C6-O7-C8 82°; C6-O7-C8-O9 5°; O7-C8-O10-C11 179°, 0.085